Distorted molecules: calculated forces (kcal/mol/Å, ±0.2) and positions (Å); atoms in the order of the SMILES, hydrogens last

**C=C[C@@H](CCO)S/C=C/P(C)C**

Energy above the relaxed shape: 28.8 kcal/mol

atom Fx Fy Fz x y z
C1 29.4 -47.0 2.0 1.419 -1.256 2.200
C2 46.8 25.2 -3.9 1.683 -0.123 1.617
C3 -107.5 60.4 13.7 0.734 0.925 1.464
C4 92.1 -70.6 -53.0 1.077 2.317 2.141
C5 -29.0 -9.5 90.2 1.296 2.197 3.558
O6 0.8 -1.7 6.5 -0.008 1.852 4.143
S7 12.5 6.0 9.1 0.424 1.358 -0.307
C8 -46.7 8.4 -64.0 -0.115 -0.167 -0.885
C9 34.6 -17.2 40.6 -0.842 -0.318 -2.060
P10 5.1 50.9 20.9 -1.309 -2.038 -2.669
C11 -8.6 36.3 10.1 -2.996 -1.588 -3.121
C12 43.9 -36.8 -40.6 -0.610 -1.872 -4.307
H13 -34.8 -3.8 11.1 0.467 -1.504 2.541
H14 0.7 6.7 1.8 2.155 -2.052 2.281
H15 -4.7 -11.6 -1.1 2.692 0.170 1.303
H16 49.5 1.4 -14.7 -0.342 0.668 1.871
H17 -43.5 41.1 -16.1 0.425 3.059 1.886
H18 -24.0 6.5 8.4 2.097 2.540 1.690
H19 5.0 5.6 -12.8 1.975 1.398 3.881
H20 6.8 -2.9 -13.2 1.586 3.131 4.065
H21 7.8 4.8 -21.2 0.037 1.721 5.110
H22 8.3 -24.1 16.8 0.059 -0.999 -0.269
H23 -4.2 -7.5 -0.3 -1.009 0.574 -2.672
H24 14.2 -0.2 5.1 -3.152 -0.668 -3.703
H25 -20.6 -44.4 -28.4 -3.419 -2.323 -3.707
H26 -5.6 -0.4 13.9 -3.618 -1.491 -2.252
H27 12.9 32.0 13.0 -0.962 -2.794 -4.898
H28 -31.5 -2.5 -2.0 0.526 -1.947 -4.233
H29 -9.5 -4.9 8.2 -0.786 -0.957 -4.889

**C/C(S)=C/Cl**

Energy above the relaxed shape: 53.9 kcal/mol

atom Fx Fy Fz x y z
C1 69.6 -9.7 8.2 0.568 -1.147 -0.479
C2 -5.6 -32.4 91.6 -0.050 0.205 -0.221
S3 54.7 -55.8 -90.3 -0.358 1.250 -1.509
C4 124.7 -250.7 -35.3 -0.376 0.536 1.070
Cl5 -125.2 213.1 77.3 -1.125 1.712 1.558
H6 -32.4 -21.7 -3.6 1.590 -0.853 -0.919
H7 11.6 -0.2 1.7 -0.059 -1.713 -1.177
H8 -40.3 50.4 -38.3 0.968 -1.872 0.416
H9 -56.7 69.8 54.1 -1.021 2.070 -0.907
H10 -0.3 37.4 -65.5 -0.206 -0.269 1.983

**C#C[C@@H]1[C@H]2[C@@H](S)[C@@H]12**

Energy above the relaxed shape: 5.2 kcal/mol

atom Fx Fy Fz x y z
C1 9.3 -48.8 -97.7 -0.546 1.865 2.495
C2 -12.2 55.7 111.6 -0.438 1.307 1.384
C3 4.2 -25.7 -5.2 -0.325 0.641 0.154
C4 22.7 -0.4 -11.9 -0.540 -0.850 0.133
C5 -9.8 30.1 4.0 0.278 -1.183 -1.077
S6 4.2 0.0 -0.7 -0.296 -0.621 -2.704
C7 -24.0 -27.4 -22.5 0.848 -0.237 -0.051
H8 -1.7 10.3 19.2 -0.660 2.339 3.413
H9 -10.3 19.0 -26.0 -0.682 1.159 -0.684
H10 -0.7 1.4 6.3 -0.902 -1.522 0.882
H11 6.5 -13.9 2.0 0.698 -2.159 -1.109
H12 -5.0 -1.4 4.1 0.916 -0.401 -3.253
H13 16.7 1.2 16.8 1.725 -0.391 0.504